# Electron affinities of radicals (computed, gas phase, 298.15 K, ±1.9 kJ/mol)

radical: anion, electron affinity (kJ/mol)
[NH]CC1CCCCN1: [NH-]CC1CCCCN1, 90
NCC1CCCC[N]1: NCC1CCCC[N-]1, 106